## Isomers (computed, gas phase, 298.15 K)

### C7H10O4 (±2 kJ/mol)

{"isomer": "COC(=O)[C@H]1C[C@H]1CC(=O)O", "relative_enthalpy_kj_per_mol": 0.0}
{"isomer": "CC(=O)O[C@H]1CO[C@@H](C=O)C1", "relative_enthalpy_kj_per_mol": 38.4}
{"isomer": "CC(=O)C[C@H](O)C(=O)CC=O", "relative_enthalpy_kj_per_mol": 43.8}
{"isomer": "COCC(=O)/C=C\\CC(=O)O", "relative_enthalpy_kj_per_mol": 76.7}
{"isomer": "CC(=O)C(=O)[C@H]1CCOCO1", "relative_enthalpy_kj_per_mol": 103.2}
{"isomer": "C#CC[C@H](O)[C@@H](O)CC(=O)O", "relative_enthalpy_kj_per_mol": 111.0}

### C13H29ClNO2PSi (±1.2 kJ/mol)

{"isomer": "CP(C)C[C@H]1C[C@H](O)[C@@H](CCO[Si](C)(C)C)N[C@@H]1Cl", "relative_enthalpy_kj_per_mol": 0.0}
{"isomer": "CP(C)C[C@H]1C[C@H](O)[C@H](CCO[Si](C)(C)C)N[C@H]1Cl", "relative_enthalpy_kj_per_mol": 5.3}
{"isomer": "CP(C)C[C@H]1C[C@H](O)[C@H](CCO[Si](C)(C)C)N[C@@H]1Cl", "relative_enthalpy_kj_per_mol": 8.9}
{"isomer": "CP(C)C[C@H]1C[C@H](O)[C@@H](CCO[Si](C)(C)C)N[C@H]1Cl", "relative_enthalpy_kj_per_mol": 14.3}

### C10H15N5O5 (±1.3 kJ/mol)

{"isomer": "CC(=O)Nc1c[nH]nc1O[C@H]1NCC[C@]1(CO)[N+](=O)[O-]", "relative_enthalpy_kj_per_mol": 0.0}
{"isomer": "CC(=O)Nc1c[nH]nc1O[C@H]1NCC[C@@]1(CO)[N+](=O)[O-]", "relative_enthalpy_kj_per_mol": 11.4}

### C7H6FNO4S (±3 kJ/mol)

{"isomer": "NS(=O)(=O)c1ccc(F)cc1C(=O)O", "relative_enthalpy_kj_per_mol": 0.0}
{"isomer": "CS(=O)(=O)c1cc(C(=O)O)cc(F)n1", "relative_enthalpy_kj_per_mol": 23.3}
{"isomer": "O=[N+]([O-])c1cc(F)c(CO)c(S)c1O", "relative_enthalpy_kj_per_mol": 307.7}

### C14H22Cl2N4S (±1.3 kJ/mol)

{"isomer": "CNC[C@H]1C[C@H]2[C@H]3CS[C@@H](Cl)N[C@@H]3[C@@](Cl)(C#N)CC[C@H]2N1", "relative_enthalpy_kj_per_mol": 0.0}
{"isomer": "CNC[C@H]1C[C@H]2[C@@H]3CS[C@@H](Cl)N[C@H]3[C@@](Cl)(C#N)CC[C@H]2N1", "relative_enthalpy_kj_per_mol": 7.1}
{"isomer": "CNC[C@H]1C[C@H]2[C@H]3CS[C@@H](Cl)N[C@@H]3[C@](Cl)(C#N)CC[C@@H]2N1", "relative_enthalpy_kj_per_mol": 8.8}
{"isomer": "CNC[C@H]1C[C@H]2[C@H]3CS[C@H](Cl)N[C@H]3[C@@](Cl)(C#N)CC[C@H]2N1", "relative_enthalpy_kj_per_mol": 10.6}

### C11H15ClNP (±1 kJ/mol)

{"isomer": "C/N=C(\\CP(C)C)c1ccc(Cl)cc1", "relative_enthalpy_kj_per_mol": 0.0}
{"isomer": "C/N=C(/CP(C)C)c1ccc(Cl)cc1", "relative_enthalpy_kj_per_mol": 4.4}

### C7H6F2N4O5S (±1.2 kJ/mol)

{"isomer": "O=C(O/C=N\\O)c1nnsc1N(CF)[C@H](F)C(=O)O", "relative_enthalpy_kj_per_mol": 0.0}
{"isomer": "O=C(O/C=N/O)c1nnsc1N(CF)[C@H](F)C(=O)O", "relative_enthalpy_kj_per_mol": 1.6}

### C12H10F3NO (±1.1 kJ/mol)

{"isomer": "C#CC/C(Cc1ccc(C(F)(F)F)cc1)=N/O", "relative_enthalpy_kj_per_mol": 0.0}
{"isomer": "C#CC/C(Cc1ccc(C(F)(F)F)cc1)=N\\O", "relative_enthalpy_kj_per_mol": 0.2}